## Conformers, calculated (isolated molecules, atoms numbered as in the SMILES, hydrogens last, from a machine-learned potential, ±0.4 kJ/mol)

### C[C@@H]1NCCC[C@@H]1CN[C@H]1CCC[C@H]2CCCN[C@H]2C1

conformer: shape | energy above the lowest (kJ/mol)
- 1: C6-C7-C8-N9 155°; C7-C8-N9-C10 -169°; C8-N9-C10-C11 170°; C1 on C2 equatorial; C8 on C7 axial; C13 on C14 axial; C20 on C19 equatorial | 0.0
- 2: C6-C7-C8-N9 66°; C7-C8-N9-C10 118°; C8-N9-C10-C11 169°; C1 on C2 axial; C8 on C7 equatorial; C13 on C14 axial; C20 on C19 equatorial | 0.6
- 3: C6-C7-C8-N9 62°; C7-C8-N9-C10 55°; C8-N9-C10-C11 61°; C1 on C2 axial; C8 on C7 equatorial; C13 on C14 axial; C20 on C19 equatorial | 3.3
- 4: C6-C7-C8-N9 93°; C7-C8-N9-C10 -53°; C8-N9-C10-C11 169°; C1 on C2 axial; C8 on C7 equatorial; C13 on C14 axial; C20 on C19 equatorial | 4.0
- 5: C6-C7-C8-N9 -175°; C7-C8-N9-C10 -67°; C8-N9-C10-C11 177°; C1 on C2 axial; C8 on C7 equatorial; C13 on C14 axial; C20 on C19 equatorial | 11.9

### C[C@@H]1NCCC[C@@H]1OC(=O)c1cccc2nc[nH]c12

- 1: C6-C7-O8-C9 84°; C7-O8-C9-O10 0°; O8-C9-C11-C12 0°; C1 on C2 equatorial; O8 on C7 axial; hydrogen bond N18-H···O10 2.25 Å | 0.0
- 2: C6-C7-O8-C9 136°; C7-O8-C9-O10 0°; O8-C9-C11-C12 2°; C1 on C2 equatorial; O8 on C7 axial; hydrogen bond N18-H···O10 2.24 Å | 1.3
- 3: C6-C7-O8-C9 134°; C7-O8-C9-O10 -2°; O8-C9-C11-C12 179°; C1 on C2 equatorial; O8 on C7 axial | 9.9
- 4: C6-C7-O8-C9 80°; C7-O8-C9-O10 1°; O8-C9-C11-C12 176°; C1 on C2 equatorial; O8 on C7 axial | 10.9
- 5: C6-C7-O8-C9 83°; C7-O8-C9-O10 -1°; O8-C9-C11-C12 180°; hydrogen bond N18-H···N3 2.18 Å | 16.1

### C[C@@H]1NCCC[C@H]1OC(=O)c1cccc2nc[nH]c12

- 1: C6-C7-O8-C9 -85°; C7-O8-C9-O10 1°; O8-C9-C11-C12 0°; C1 on C2 equatorial; O8 on C7 equatorial; hydrogen bond N18-H···O10 2.24 Å | 0.0
- 2: C6-C7-O8-C9 -74°; C7-O8-C9-O10 -9°; O8-C9-C11-C12 173°; C1 on C2 axial; O8 on C7 axial; hydrogen bond N18-H···N3 2.28 Å | 0.3
- 3: C6-C7-O8-C9 -83°; C7-O8-C9-O10 -1°; O8-C9-C11-C12 -2°; C1 on C2 axial; O8 on C7 axial; hydrogen bond N18-H···O10 2.24 Å | 6.8
- 4: C6-C7-O8-C9 66°; C7-O8-C9-O10 1°; O8-C9-C11-C12 0°; C1 on C2 equatorial; O8 on C7 equatorial; hydrogen bond N18-H···O10 2.22 Å | 11.3
- 5: C6-C7-O8-C9 -85°; C7-O8-C9-O10 0°; O8-C9-C11-C12 176°; C1 on C2 axial; O8 on C7 axial | 18.0

### C[C@@H]1NCCC[C@@H]1[Si](C)(C)C

- 1: C6-C7-Si8-C9 151°; C1 on C2 equatorial; Si8 on C7 axial | 0.0
- 2: C6-C7-Si8-C9 -89°; C1 on C2 equatorial; Si8 on C7 axial | 3.2
- 3: C6-C7-Si8-C9 -170°; C1 on C2 axial; Si8 on C7 equatorial | 3.4
- 4: C6-C7-Si8-C9 -71° | 24.5
- 5: C6-C7-Si8-C9 71° | 26.8

### C[C@@H]1NCCC[C@H]1[Si](C)(C)C

- 1: C6-C7-Si8-C9 83°; C1 on C2 equatorial; Si8 on C7 equatorial | 0.0
- 2: C6-C7-Si8-C9 173° | 19.9
- 3: C6-C7-Si8-C9 54° | 21.6

### C[C@@H]1NCCS[C@@H]2C[C@@H](N)[C@@H](S[C@@H]3CCC[C@@H]3Cl)CO[C@@H]12

- 1: C8-C9-N10-H35 -171°; C9-C11-S12-C13 166°; C11-S12-C13-C14 -169°; hydrogen bond N10-H···O20 2.26 Å | 0.0
- 2: C8-C9-N10-H35 -178°; C9-C11-S12-C13 -70°; C11-S12-C13-C14 -70° | 5.3
- 3: C8-C9-N10-H35 76°; C9-C11-S12-C13 -162°; C11-S12-C13-C14 173° | 7.0
- 4: C8-C9-N10-H35 -162°; C9-C11-S12-C13 65°; C11-S12-C13-C14 -107°; hydrogen bond N10-H···O20 2.27 Å | 10.4
- 5: C8-C9-N10-H35 61°; C9-C11-S12-C13 -75°; C11-S12-C13-C14 -73° | 11.4